**Computed bond dissociation enthalpy by substituent (gas phase, 298.15 K, from a machine-learned potential, ±0.5 kcal/mol)**

substituent    molecule                      product                              bond dissociation enthalpy (kcal/mol)
hydroxy        N#Cc1ccc(CC(=O)SCO)cc1        [CH2]c1ccc(C#N)cc1 + O=[C]SCO        71.2
H              CSC(=O)Cc1ccc(C#N)cc1         CS[C]=O + [CH2]c1ccc(C#N)cc1         69.6
carboxymethyl  N#Cc1ccc(CC(=O)SCCC(=O)O)cc1  [CH2]c1ccc(C#N)cc1 + O=[C]SCCC(=O)O  71.0
methylthio     CSCSC(=O)Cc1ccc(C#N)cc1       CSCS[C]=O + [CH2]c1ccc(C#N)cc1       70.5
fluoro         N#Cc1ccc(CC(=O)SCF)cc1        [CH2]c1ccc(C#N)cc1 + O=[C]SCF        68.6

substituent  molecule        product                  bond dissociation enthalpy (kcal/mol)
acetamido    CC(=O)NCCCCCF   CC(=O)NCCC[CH]CF + [H]   99.8
isopropyl    CC(C)CCCCCF     CC(C)CCC[CH]CF + [H]     99.8
tert-butyl   CC(C)(C)CCCCCF  CC(C)(C)CCC[CH]CF + [H]  99.0
acetoxy      CC(=O)OCCCCCF   CC(=O)OCCC[CH]CF + [H]   100.0
carboxy      O=C(O)CCCCCF    O=C(O)CCC[CH]CF + [H]    98.9

substituent  molecule                      product                               bond dissociation enthalpy (kcal/mol)
methyl       Cc1ccc2c(N)c[nH]c2c1          Cc1c[c]c2c(N)c[nH]c2c1 + [H]          112.7
tert-butyl   CC(C)(C)c1ccc2c(N)c[nH]c2c1   CC(C)(C)c1c[c]c2c(N)c[nH]c2c1 + [H]   112.6
benzyl       Nc1c[nH]c2cc(Cc3ccccc3)ccc12  Nc1c[nH]c2cc(Cc3ccccc3)c[c]c12 + [H]  112.7
H            Nc1c[nH]c2ccccc12             Nc1c[nH]c2ccc[c]c12 + [H]             112.8
formyl       Nc1c[nH]c2cc(C=O)ccc12        Nc1c[nH]c2cc(C=O)c[c]c12 + [H]        113.1